# Computed bonds broken and formed (isolated molecules, 298.15 K, bond dissociation enthalpies in kcal/mol, ±0.7 kcal/mol)

O=C(OCCc1ccccc1)c1ccccc1 + BrBr -> Br + O=C(OCCc1ccccc1)c1cccc(Br)c1
Broken: H-C in O=C(OCCc1ccccc1)c1ccccc1 112.9, Br-Br in BrBr 46.0
Formed: H-Br in Br 87.2, C-Br in O=C(OCCc1ccccc1)c1cccc(Br)c1 82.0
ΔH = 158.9 - 169.2 = -10.3 kcal/mol